Molecules relaxed and distorted, computed positions (pm). Atoms in the order of the SMILES, hydrogens last

# CC(=O)NC[C@H](C)CC=O

57 zJ higher:
atom x y z
C1 -294.9 66.3 -100.5
C2 -192.8 48.2 8.7
O3 -182.9 136.8 94.8
N4 -119.3 -63.8 7.4
C5 -17.1 -88.7 102.1
C6 125.8 -65.3 36.0
C7 229.6 -78.5 147.1
C8 136.1 70.7 -23.4
C9 84.8 79.3 -169.5
O10 46.2 -10.3 -235.0
H11 -276.6 0.7 -185.5
H12 -296.8 164.4 -132.4
H13 -389.8 36.1 -63.3
H14 -125.3 -119.3 -77.1
H15 -30.0 -19.0 184.4
H16 -18.3 -190.3 139.0
H17 142.1 -143.4 -37.2
H18 333.9 -74.1 109.3
H19 218.6 -177.9 192.5
H20 218.9 -4.1 226.8
H21 81.9 144.7 30.3
H22 239.4 104.7 -28.7
H23 90.7 182.3 -211.0

Relaxed:
atom x y z
C1 -295.5 64.2 -102.7
C2 -193.2 51.3 7.4
O3 -178.2 137.9 92.3
N4 -122.8 -65.0 6.9
C5 -13.8 -88.7 99.1
C6 124.9 -65.8 38.9
C7 229.3 -81.6 148.9
C8 135.3 71.4 -26.7
C9 86.5 79.7 -168.4
O10 45.4 -13.3 -233.9
H11 -273.6 0.4 -188.1
H12 -299.5 168.0 -134.5
H13 -393.2 37.3 -62.8
H14 -124.9 -119.3 -77.6
H15 -29.0 -20.8 183.0
H16 -20.4 -191.0 136.7
H17 142.4 -141.4 -38.0
H18 330.3 -74.2 108.5
H19 219.8 -178.3 198.4
H20 217.3 -3.9 224.5
H21 81.5 147.3 31.2
H22 239.7 105.1 -29.7
H23 91.8 180.5 -213.4

# O=C(O)[C@H](CO)C[C@H]1CO1

Relaxed:
atom x y z
O1 -333.6 -29.2 24.9
C2 -225.3 -71.4 -5.4
O3 -198.0 -202.8 -2.3
C4 -108.9 18.6 -44.2
C5 -25.3 -40.5 -157.7
O6 43.7 -158.4 -117.1
C7 -25.8 45.3 82.5
C8 101.6 119.0 55.0
C9 222.4 92.7 132.9
O10 208.6 39.1 0.5
H11 -106.3 -217.2 -32.0
H12 -152.8 112.2 -78.7
H13 45.7 33.5 -194.7
H14 -90.0 -69.4 -240.4
H15 121.8 -128.6 -68.9
H16 -86.5 102.5 152.8
H17 -0.8 -49.2 131.1
H18 92.9 215.9 6.8
H19 298.2 169.2 142.3
H20 218.3 19.1 212.2

42 zJ higher:
atom x y z
O1 -333.6 -29.2 24.9
C2 -225.3 -71.4 -5.4
O3 -198.0 -202.8 -2.3
C4 -108.9 18.6 -44.2
C5 -25.3 -40.5 -157.7
O6 43.7 -158.4 -117.1
C7 -25.8 45.3 82.5
C8 100.9 126.7 51.1
C9 222.4 92.7 132.9
O10 208.6 39.1 0.5
H11 -106.3 -217.2 -32.0
H12 -152.8 112.2 -78.7
H13 45.7 33.5 -194.7
H14 -90.0 -69.4 -240.4
H15 121.8 -128.6 -68.9
H16 -86.5 102.5 152.8
H17 -0.8 -49.2 131.1
H18 92.9 215.9 6.8
H19 298.2 169.2 142.3
H20 218.3 19.1 212.2

# COC[C@H](NCCl)C(=O)O

Relaxed:
atom x y z
C1 -237.5 8.7 -83.5
O2 -111.1 0.8 -147.6
C3 -17.1 94.7 -100.4
C4 50.2 48.0 29.1
N5 86.7 -93.3 21.3
C6 225.3 -122.7 19.1
Cl7 315.1 -50.8 -122.8
C8 -37.2 76.1 151.5
O9 -83.3 184.8 173.6
O10 -56.8 -28.8 231.9
H11 -304.4 -56.5 -138.9
H12 -275.6 110.9 -85.9
H13 -233.2 -24.8 20.3
H14 -63.0 192.3 -83.7
H15 59.0 102.5 -177.7
H16 140.0 108.7 42.6
H17 37.1 -136.3 -56.1
H18 274.8 -82.1 106.6
H19 241.4 -229.5 11.7
H20 -10.1 -102.8 188.8

215 zJ higher:
atom x y z
C1 -236.2 8.8 -86.0
O2 -111.6 -11.1 -150.8
C3 -23.0 95.5 -100.0
C4 56.1 50.6 33.6
N5 84.1 -89.6 20.7
C6 229.1 -122.0 19.2
Cl7 307.4 -51.7 -125.1
C8 -36.5 75.0 153.6
O9 -87.2 185.6 174.7
O10 -54.2 -23.7 232.0
H11 -303.8 -55.0 -140.9
H12 -281.6 105.7 -87.2
H13 -235.4 -20.9 16.8
H14 -67.3 199.6 -79.2
H15 62.1 100.0 -178.1
H16 136.9 105.3 44.7
H17 36.8 -136.7 -58.6
H18 273.4 -76.7 94.9
H19 242.5 -232.0 19.4
H20 -7.6 -103.3 184.2